Tautomeric equilibria (computed, isolated molecules, 298.15 K, ±0.03 eV)

tautomer A,tautomer B,ΔH (A to B) (eV),ΔG (A to B) (eV),B at equilibrium (%)
FC(F)(F)COC(=S)COc1ccccc1,FC(F)(F)COC(S)=COc1ccccc1,0.549,0.514,<1